Acidities, computed (gas phase, 298.15 K, ±1.9 kJ/mol)

**CC1CCN(O)C1**

ion formed,atom,deprotonation enthalpy (kJ/mol)
CC1CCN([O-])C1,O,1570.0

**CC1CCNC1**

ion formed,atom,deprotonation enthalpy (kJ/mol)
CC1CC[N-]C1,N,1631.5

**CCC1CCN(CN)C1**

ion formed,atom,deprotonation enthalpy (kJ/mol)
CCC1CCN(C[NH-])C1,N,1639.5

**CCC1CCN(N)C1**

ion formed,atom,deprotonation enthalpy (kJ/mol)
CCC1CCN([NH-])C1,N,1637.2